Conformers, computed (isolated molecules, atoms numbered as in the SMILES, hydrogens last, ±0.004 eV)

CCc1c(C=O)ccc2cccc(NCc3ccccc3)c12:

{"conformer": "1", "shape": "C1-C2-C3-C4 -86°; C3-C4-C5-O6 6°; C12-C13-N14-C15 10°; C13-N14-C15-C16 173°; N14-C15-C16-C17 61°", "energy_above_the_lowest_ev": 0.000}
{"conformer": "2", "shape": "C1-C2-C3-C4 -85°; C3-C4-C5-O6 179°; C12-C13-N14-C15 8°; C13-N14-C15-C16 175°; N14-C15-C16-C17 -125°", "energy_above_the_lowest_ev": 0.005}
{"conformer": "3", "shape": "C1-C2-C3-C4 87°; C3-C4-C5-O6 -7°; C12-C13-N14-C15 -10°; C13-N14-C15-C16 -64°; N14-C15-C16-C17 -20°", "energy_above_the_lowest_ev": 0.031}
{"conformer": "4", "shape": "C1-C2-C3-C4 65°; C3-C4-C5-O6 -177°; C12-C13-N14-C15 12°; C13-N14-C15-C16 -80°; N14-C15-C16-C17 -26°", "energy_above_the_lowest_ev": 0.099}

C[P@]([C@@H](CO)NN)[C@]1(/C=N/OC(F)F)C[C@@H]2CCC[C@@]2(Cl)C1:

{"conformer": "1", "shape": "C1-P2-C3-C4 32°; P2-C3-C4-O5 58°; C3-C4-O5-H29 45°; P2-C3-N6-N7 150°; C3-N6-N7-H31 -39°", "energy_above_the_lowest_ev": 0.000}
{"conformer": "2", "shape": "C1-P2-C3-C4 76°; P2-C3-C4-O5 66°; C3-C4-O5-H29 -60°; P2-C3-N6-N7 167°; C3-N6-N7-H31 -141°", "energy_above_the_lowest_ev": 0.053}
{"conformer": "3", "shape": "C1-P2-C3-C4 41°; P2-C3-C4-O5 53°; C3-C4-O5-H29 49°; P2-C3-N6-N7 154°; C3-N6-N7-H31 149°", "energy_above_the_lowest_ev": 0.083}
{"conformer": "4", "shape": "C1-P2-C3-C4 76°; P2-C3-C4-O5 70°; C3-C4-O5-H29 -175°; P2-C3-N6-N7 175°; C3-N6-N7-H31 39°", "energy_above_the_lowest_ev": 0.095}
{"conformer": "5", "shape": "C1-P2-C3-C4 63°; P2-C3-C4-O5 -160°; C3-C4-O5-H29 -43°; P2-C3-N6-N7 -171°; C3-N6-N7-H31 101°", "energy_above_the_lowest_ev": 0.125}